Conformers, computed (isolated molecules, atoms numbered as in the SMILES, hydrogens last, from a machine-learned potential, ±0.1 kcal/mol)

**C=C(CO/C=C/SC)c1ccc(OC)cc1**

conformer,shape,relative energy (kcal/mol)
1,C1-C2-C3-O4 142°; C2-C3-O4-C5 -68°; C3-O4-C5-C6 -3°; C5-C6-S7-C8 -114°; C1-C2-C9-C10 -33°,0.00
2,C1-C2-C3-O4 -103°; C2-C3-O4-C5 -178°; C3-O4-C5-C6 -1°; C5-C6-S7-C8 -113°; C1-C2-C9-C10 159°,0.28
3,C1-C2-C3-O4 -103°; C2-C3-O4-C5 -179°; C3-O4-C5-C6 -1°; C5-C6-S7-C8 -117°; C1-C2-C9-C10 -28°,0.42
4,C1-C2-C3-O4 -102°; C2-C3-O4-C5 -177°; C3-O4-C5-C6 -2°; C5-C6-S7-C8 -114°; C1-C2-C9-C10 155°,0.43

**C=C(CO/C=C/[N+](=O)[O-])Oc1ccccc1**

conformer,shape,relative energy (kcal/mol)
1,C1-C2-C3-O4 113°; C2-C3-O4-C5 177°; C3-O4-C5-C6 1°; C5-C6-N7-O8 0°; C1-C2-O10-C11 -10°,0.00
2,C1-C2-C3-O4 -111°; C2-C3-O4-C5 -83°; C3-O4-C5-C6 169°; C5-C6-N7-O8 1°; C1-C2-O10-C11 -120°,1.15
3,C1-C2-C3-O4 -118°; C2-C3-O4-C5 -175°; C3-O4-C5-C6 0°; C5-C6-N7-O8 -179°; C1-C2-O10-C11 -132°,1.47
4,C1-C2-C3-O4 -134°; C2-C3-O4-C5 72°; C3-O4-C5-C6 1°; C5-C6-N7-O8 0°; C1-C2-O10-C11 -130°,1.67
5,C1-C2-C3-O4 -109°; C2-C3-O4-C5 -98°; C3-O4-C5-C6 -3°; C5-C6-N7-O8 -179°; C1-C2-O10-C11 -118°,1.73

**C=C(CO/C=C\[N+](=O)[O-])Oc1ccccc1**

conformer,shape,relative energy (kcal/mol)
1,C1-C2-C3-O4 113°; C2-C3-O4-C5 85°; C3-O4-C5-C6 -160°; C5-C6-N7-O8 -171°; C1-C2-O10-C11 -31°,0.00
2,C1-C2-C3-O4 112°; C2-C3-O4-C5 84°; C3-O4-C5-C6 -162°; C5-C6-N7-O8 -170°; C1-C2-O10-C11 -27°,0.01
3,C1-C2-C3-O4 118°; C2-C3-O4-C5 -64°; C3-O4-C5-C6 180°; C5-C6-N7-O8 -178°; C1-C2-O10-C11 -6°,0.79
4,C1-C2-C3-O4 -111°; C2-C3-O4-C5 -86°; C3-O4-C5-C6 173°; C5-C6-N7-O8 -174°; C1-C2-O10-C11 -120°,1.65
5,C1-C2-C3-O4 -135°; C2-C3-O4-C5 68°; C3-O4-C5-C6 -171°; C5-C6-N7-O8 -11°; C1-C2-O10-C11 100°,2.40

**C=C(CO/C=C/[N+](=O)[O-])[S@](C)=O**

conformer,shape,relative energy (kcal/mol)
1,C1-C2-C3-O4 -30°; C2-C3-O4-C5 -77°; C3-O4-C5-C6 0°; C5-C6-N7-O8 0°; C1-C2-S10-C11 -118°,0.00
2,C1-C2-C3-O4 -124°; C2-C3-O4-C5 -179°; C3-O4-C5-C6 -1°; C5-C6-N7-O8 -1°; C1-C2-S10-C11 106°,0.33
3,C1-C2-C3-O4 -129°; C2-C3-O4-C5 75°; C3-O4-C5-C6 -2°; C5-C6-N7-O8 -179°; C1-C2-S10-C11 110°,0.62
4,C1-C2-C3-O4 109°; C2-C3-O4-C5 -68°; C3-O4-C5-C6 173°; C5-C6-N7-O8 -1°; C1-C2-S10-C11 -108°,1.24
5,C1-C2-C3-O4 16°; C2-C3-O4-C5 -178°; C3-O4-C5-C6 -1°; C5-C6-N7-O8 180°; C1-C2-S10-C11 117°,1.43

**C=C(CO/C=C/[N+](=O)[O-])[N+](=O)[O-]**

conformer,shape,relative energy (kcal/mol)
1,C1-C2-C3-O4 0°; C2-C3-O4-C5 180°; C3-O4-C5-C6 0°; C5-C6-N7-O8 -180°; C1-C2-N10-O11 1°,0.00
2,C1-C2-C3-O4 -3°; C2-C3-O4-C5 -82°; C3-O4-C5-C6 4°; C5-C6-N7-O8 -180°; C1-C2-N10-O11 -179°,0.96
3,C1-C2-C3-O4 -110°; C2-C3-O4-C5 -176°; C3-O4-C5-C6 -1°; C5-C6-N7-O8 0°; C1-C2-N10-O11 11°,1.00
4,C1-C2-C3-O4 -1°; C2-C3-O4-C5 -83°; C3-O4-C5-C6 173°; C5-C6-N7-O8 -1°; C1-C2-N10-O11 1°,1.44
5,C1-C2-C3-O4 0°; C2-C3-O4-C5 -180°; C3-O4-C5-C6 -180°; C5-C6-N7-O8 0°; C1-C2-N10-O11 180°,1.76

**C=C(CO/C=C\[N+](=O)[O-])[N+](=O)[O-]**

conformer,shape,relative energy (kcal/mol)
1,C1-C2-C3-O4 0°; C2-C3-O4-C5 176°; C3-O4-C5-C6 180°; C5-C6-N7-O8 -179°; C1-C2-N10-O11 0°,0.00
2,C1-C2-C3-O4 -106°; C2-C3-O4-C5 -112°; C3-O4-C5-C6 -179°; C5-C6-N7-O8 179°; C1-C2-N10-O11 5°,0.88
3,C1-C2-C3-O4 -114°; C2-C3-O4-C5 -141°; C3-O4-C5-C6 -32°; C5-C6-N7-O8 -24°; C1-C2-N10-O11 -170°,2.12